Isomers (computed, isolated molecules, 298.15 K, machine-learned potential, ±0.5 kcal/mol)

C11H10FN:

| isomer | ΔH relative to the lowest isomer listed (kcal/mol) |
| --- | --- |
| C=C[C@@H](C#N)Cc1ccc(F)cc1 | 20.8 |
| Fc1ccc(C2C=CNC=C2)cc1 | 20.8 |
| Fc1ccc2c(C3CC3)c[nH]c2c1 | 18.0 |
| C/C(=C\c1ccc(C#N)cc1)CF | 17.1 |
| Cc1ccc(-c2ccc(F)cc2)[nH]1 | 0.0 |

C7H7NO3:

| isomer | ΔH relative to the lowest isomer listed (kcal/mol) |
| --- | --- |
| C#CC[C@@](O)(C#N)C(=O)OC | 15.6 |
| C#CC[C@@](O)(C#N)OC(C)=O | 7.0 |
| CC#C[C@@](O)(C#N)CC(=O)O | 2.6 |
| C#CC[C@@](O)(C#N)CC(=O)O | 0.0 |

C4H6Br2O:

| isomer | ΔH relative to the lowest isomer listed (kcal/mol) |
| --- | --- |
| BrC(Br)C[C@@H]1CO1 | 28.4 |
| Br[C@@H]1CO[C@@H](Br)C1 | 3.8 |
| CC(=O)CC(Br)Br | 0.0 |